**Isomers, computed (isolated molecules, 298.15 K)**

**C9H11F5O (±0.011 eV)**

isomer	relative enthalpy (eV)
FC(F)[C@H]1C[C@@H]2CC[C@]2(OC(F)(F)F)C1	0.000
FC(F)[C@H]1C[C@H]2CC[C@@]2(OC(F)(F)F)C1	0.057
FC(F)[C@H]1C[C@@H]2CC[C@@]2(OC(F)(F)F)C1	0.904
FC(F)[C@H]1C[C@H]2CC[C@]2(OC(F)(F)F)C1	0.905

**C14H16N4O2S2 (±0.04 eV)**

isomer	relative enthalpy (eV)
CCc1ccc(S(=O)(=O)[C@H]2CCNc3ccncc3S2)nn1	0.000
CSC[C@H](C)c1cccc(C#Cc2nc[nH]n2)c1S(N)(=O)=O	0.429

**C15H19NO3S2 (±0.013 eV)**

isomer	relative enthalpy (eV)
CC(=O)[C@H]1C[C@H](Sc2ncccc2CO)S[C@H](C(C)=O)C1	0.000
CC(=O)[C@H]1C[C@H](Sc2ncccc2CO)S[C@@H](C(C)=O)C1	0.047
CC(=O)[C@H]1C[C@@H](Sc2ncccc2CO)S[C@@H](C(C)=O)C1	0.078
CC(=O)[C@H]1C[C@@H](Sc2ncccc2CO)S[C@H](C(C)=O)C1	0.134

**C6H5ClFN (±0.018 eV)**

isomer	relative enthalpy (eV)
Fc1ncccc1CCl	0.000
F[C@H](Cl)c1ccncc1	0.270

**C7H12O4 (±0.02 eV)**

isomer	relative enthalpy (eV)
CC(=O)OCC(=O)OC(C)C	0.000
COC(=O)CC(=O)OC(C)C	0.128
CC(C)CC(=O)OC(=O)CO	0.333
COC(=O)CC(=O)CCCO	0.689

**C7H12F3NO (±0.01 eV)**

isomer	relative enthalpy (eV)
C[C@H](CNO)[C@H]1C[C@@H]1C(F)(F)F	0.000
C[C@H](CNO)[C@@H]1C[C@H]1C(F)(F)F	0.025
C[C@H](CNO)[C@@H]1C[C@@H]1C(F)(F)F	0.122
C[C@H](CNO)[C@H]1C[C@H]1C(F)(F)F	0.157

**C17H29N3S2 (±0.04 eV)**

isomer	relative enthalpy (eV)
C(=N/[C@H]1N[C@H]2CNCCC[C@H]2CS1)/[C@@H]1CC[C@H]2CCS[C@@H]2C1	0.000
CN(C)CC(C)(C)[C@H]1C[C@H](/C=N/c2ccsc2)C[C@@H](N)CS1	0.709

**C11H16O (±0.02 eV)**

isomer	relative enthalpy (eV)
C=CC[C@H](/C=C/C1CC1)OC=C	0.000
C=CC/C=C/[C@H](OC=C)C1CC1	0.030
C#CC[C@H](/C=C/C(C)C)OC=C	0.096